**Computed proton affinities (isolated molecules, 298.15 K, from a machine-learned potential, ±2 kJ/mol)**

BrC1CC(Cc2ccccc2)CO1

ion formed,atom,proton affinity (kJ/mol)
BrC1CC(Cc2ccccc2)C[OH+]1,O,803

BrC1CCOC1

ion formed,atom,proton affinity (kJ/mol)
BrC1CC[OH+]C1,O,808

BrC1COC(Br)C1

ion formed,atom,proton affinity (kJ/mol)
BrC1C[OH+]C(Br)C1,O,765

BrC1COC(Cc2ccccc2)C1

ion formed,atom,proton affinity (kJ/mol)
BrC1C[OH+]C(Cc2ccccc2)C1,O,844

C#CC1CC(Br)CO1

ion formed,atom,proton affinity (kJ/mol)
C#CC1CC(Br)C[OH+]1,O,807

C#CC1CC(C#N)CO1

ion formed,atom,proton affinity (kJ/mol)
C#CC1CC(C#[NH+])CO1,N,797
C#CC1CC(C#N)C[OH+]1,O,779

C#CC1CC(C(=O)O)CO1

ion formed,atom,proton affinity (kJ/mol)
C#CC1CC(C(O)=[OH+])CO1,O,842
C#CC1CC(C(=O)O)C[OH+]1,O,841

C#CC1CC(C(C)C)CO1

ion formed,atom,proton affinity (kJ/mol)
C#CC1CC(C(C)C)C[OH+]1,O,838

C#CC1CC(C(N)=O)CO1

ion formed,atom,proton affinity (kJ/mol)
C#CC1CC(C(N)=[OH+])CO1,O,903

C#CC1CC(C=C)CO1

ion formed,atom,proton affinity (kJ/mol)
C#CC1CC(C=C)C[OH+]1,O,829

C#CC1CC(C=O)CO1

ion formed,atom,proton affinity (kJ/mol)
C#CC1CC(C=O)C[OH+]1,O,831
C#CC1CC(C=[OH+])CO1,O,825

C#CC1CC(CO)CO1

ion formed,atom,proton affinity (kJ/mol)
C#CC1CC(CO)C[OH+]1,O,866